Isomers (calculated, isolated molecules, 298.15 K, ±0.3 kcal/mol)

C13H21NO2S:

| isomer | ΔH relative to the lowest isomer listed (kcal/mol) |
| --- | --- |
| CC(C)(C=O)[C@@]12CSCC[C@@H]1[C@H]1OCC[C@H]1N2 | 0.0 |
| CC(C)(C=O)[C@@]12CSCC[C@@H]1[C@@H]1OCC[C@@H]1N2 | 0.5 |
| CC(C)(C=O)[C@@]12CSCC[C@H]1[C@@H]1OCC[C@@H]1N2 | 6.0 |
| CC(C)(C=O)[C@@]12CSCC[C@H]1[C@@H]1OCC[C@H]1N2 | 23.6 |

C4H8ClFN2O:

| isomer | ΔH relative to the lowest isomer listed (kcal/mol) |
| --- | --- |
| N[C@@H](F)C(=O)NCCCl | 0.0 |
| N[C@@H](CF)C(=O)NCCl | 4.3 |